Heats of reaction (computed, isolated molecules, 298.15 K, machine-learned potential, ±2 kJ/mol)

| reaction | type | reaction enthalpy (kJ/mol) |
| --- | --- | --- |
| O=C(O)CCC[N+](=O)[O-] -> CCC[N+](=O)[O-] + O=C=O | loss of carbon dioxide | -27 |
| O=C(O)CCC[N+](=O)[O-] + 3 [H][H] -> NCCCC(=O)O + 2 O | reduction of the nitro group with hydrogen | -429 |
| NCCNCN + ClCl -> NCCNC(N)Cl + Cl | chlorination of a saturated carbon | -152 |
| NCCNCN + C -> CCN + CNCN | exchange of groups with methane | 22 |